Conformers of C=C[C@H](N/C=C\F)C(F)F (calculated, isolated molecules, atoms numbered as in the SMILES, hydrogens last, ±0.004 eV):

conformer: shape | relative energy (eV)
1: C1-C2-C3-N4 -128°; C2-C3-N4-C5 59°; C3-N4-C5-C6 145°; C2-C3-C8-F9 177° | 0.000
2: C1-C2-C3-N4 17°; C2-C3-N4-C5 69°; C3-N4-C5-C6 146°; C2-C3-C8-F9 -179° | 0.011
3: C1-C2-C3-N4 -15°; C2-C3-N4-C5 -68°; C3-N4-C5-C6 -145°; C2-C3-C8-F9 -175° | 0.030
4: C1-C2-C3-N4 -9°; C2-C3-N4-C5 159°; C3-N4-C5-C6 152°; C2-C3-C8-F9 70° | 0.047
5: C1-C2-C3-N4 -15°; C2-C3-N4-C5 171°; C3-N4-C5-C6 -20°; C2-C3-C8-F9 58° | 0.052